## Reaction enthalpies from bond strengths (calculated, isolated molecules, 298.15 K, bond dissociation enthalpies in kJ/mol, from a machine-learned potential, ±2 kJ/mol)

COCC=CCCN + water, O → methanol, CO + NCCC=CCO: ΔH 16 kJ/mol
  broken: C-O in COCC=CCCN 350, O-H in water, O 496
  formed: C-O in methanol, CO 384, O-H in NCCC=CCO 446